## Electron affinities of radicals (calculated, gas phase, 298.15 K, ±2 kJ/mol)

| radical | anion | electron affinity (kJ/mol) |
| --- | --- | --- |
| [C]#CCC(O)C(O)C=O | [C-]#CCC(O)C(O)C=O | 343.1 |
| C#CCC([O])C(O)C=O | C#CCC([O-])C(O)C=O | 300.4 |
| C#CCC(O)[C](O)C=O | C#CCC(O)[C-](O)C=O | 181.3 |
| C#CCC(O)C([O])C=O | C#CCC(O)C([O-])C=O | 306.6 |
| [C]#CCSc1conn1 | [C-]#CCSc1conn1 | 355.3 |
| O=C[C]1CC=CC(=O)C1 | O=C[C-]1CC=CC(=O)C1 | 198.3 |
| O=CC1[CH]C(=O)C=CC1 | O=CC1[CH-]C(=O)C=CC1 | 210.4 |
| CSC1=N[N]N=N1 | CSc1nn[n-]n1 | 354.6 |